Calculated positions (bohr) and forces (hartree/bohr, ±0.00018), distorted molecules. Atoms in the order of the SMILES, hydrogens last

## C=CC[C@H]1CC[C@@H](c2ccco2)C1

Energy above the relaxed shape: 0.0803 hartree

atom x y z Fx Fy Fz
C1 6.124 1.920 4.543 -0.0246 0.0134 -0.0231
C2 4.610 3.530 3.262 -0.0030 0.0035 -0.0038
C3 3.798 3.089 0.528 0.0643 0.0426 -0.0025
C4 1.161 2.675 0.100 -0.0663 0.0835 -0.0289
C5 0.340 2.656 -2.850 -0.0572 -0.0607 0.0996
C6 -2.643 1.718 -2.443 0.0589 0.0134 -0.0116
C7 -2.626 -0.010 -0.092 -0.0011 0.0031 0.0126
C8 -3.013 -2.839 -0.662 0.0039 0.1000 0.0375
C9 -4.905 -4.255 0.249 0.0327 -0.0632 -0.0586
C10 -4.311 -6.646 -1.143 -0.0350 -0.0393 0.0170
C11 -2.157 -6.281 -2.464 0.0350 -0.0437 -0.0324
O12 -1.236 -3.910 -2.142 -0.0264 -0.0011 0.0076
C13 0.023 0.485 1.342 -0.0374 -0.0220 -0.0953
H14 6.871 0.219 3.675 -0.0010 0.0028 0.0017
H15 6.372 2.251 6.491 0.0110 0.0009 0.0190
H16 3.845 5.303 4.173 0.0091 -0.0241 -0.0078
H17 4.799 1.530 -0.209 0.0179 -0.0253 -0.0052
H18 4.496 4.705 -0.751 -0.0107 -0.0163 0.0219
H19 0.170 4.503 0.803 0.0084 -0.0256 -0.0052
H20 0.445 4.306 -3.808 0.0081 0.0535 -0.0258
H21 1.371 1.184 -3.655 0.0164 -0.0245 -0.0230
H22 -3.802 3.416 -2.339 -0.0014 -0.0038 0.0075
H23 -3.105 0.736 -4.132 -0.0116 -0.0107 -0.0131
H24 -4.252 0.635 1.111 0.0158 -0.0120 -0.0061
H25 -6.573 -3.995 1.302 -0.0077 0.0131 0.0105
H26 -5.480 -8.517 -1.036 0.0283 0.0409 -0.0043
H27 -0.820 -7.468 -3.735 -0.0356 0.0183 0.0282
H28 -0.292 0.562 3.188 -0.0061 0.0060 0.0801
H29 1.148 -1.085 0.825 0.0151 -0.0226 0.0035

## C=C[C@H](OC)O/C=C\B(O)O

Energy above the relaxed shape: 0.0322 hartree

atom x y z Fx Fy Fz
C1 -0.341 -6.191 -0.104 -0.0631 0.0052 0.0372
C2 -0.817 -4.104 1.254 0.0248 0.0210 0.0113
C3 1.055 -1.852 1.299 -0.0290 -0.0447 -0.0421
O4 1.600 -1.248 3.655 0.0260 0.0180 0.0399
C5 3.671 0.549 3.779 0.0198 -0.0634 0.0264
O6 -0.213 0.203 0.125 -0.0030 0.0215 0.0129
C7 -0.239 0.367 -2.414 0.0178 -0.0389 -0.0039
C8 -1.377 2.218 -3.609 -0.0089 0.0237 -0.0535
B9 -2.663 4.581 -2.387 0.0111 -0.0190 -0.0161
O10 -3.682 6.392 -3.824 0.0333 -0.0593 -0.0745
O11 -2.733 4.942 0.093 0.0094 -0.0259 0.0522
H12 -1.788 -7.678 -0.033 0.0105 0.0039 -0.0034
H13 1.202 -6.474 -1.250 0.0344 -0.0015 -0.0218
H14 -2.410 -3.688 2.563 0.0086 -0.0143 -0.0165
H15 2.727 -2.316 0.172 0.0033 0.0011 -0.0022
H16 4.170 0.872 5.765 -0.0035 -0.0059 -0.0080
H17 5.324 -0.143 2.687 -0.0084 -0.0016 0.0094
H18 3.102 2.159 2.974 -0.0222 0.0662 -0.0291
H19 0.692 -1.252 -3.378 -0.0066 0.0138 0.0060
H20 -1.235 2.103 -5.762 -0.0034 0.0017 0.0341
H21 -4.387 7.604 -2.920 -0.0420 0.0738 0.0539
H22 -2.067 3.427 0.987 -0.0089 0.0246 -0.0119

## COCCC(=O)SCS(C)(=O)=O

Energy above the relaxed shape: 0.1912 hartree

atom x y z Fx Fy Fz
C1 0.371 -1.169 5.634 -0.0315 -0.0075 -0.0153
O2 1.606 -0.699 3.270 -0.0031 -0.0456 0.0013
C3 2.327 -3.206 2.220 0.1731 0.1319 0.0528
C4 3.637 -2.689 -0.234 -0.0296 0.0307 -0.0092
C5 1.680 -1.810 -2.157 0.2638 0.1299 0.0563
O6 -0.222 -2.481 -2.316 -0.2909 -0.1240 -0.0388
S7 2.536 1.358 -3.323 -0.0314 0.0023 -0.0189
C8 -0.607 1.962 -4.802 0.0209 0.0636 -0.0447
S9 -2.844 4.041 -3.234 0.1992 -0.0164 0.1478
C10 -3.112 2.239 -0.466 -0.2253 0.0014 -0.0967
O11 -1.507 6.244 -2.285 -0.0155 -0.0036 -0.0285
O12 -5.034 4.071 -4.462 -0.1467 0.0090 -0.0949
H13 -1.266 -2.742 5.094 0.0325 0.0484 0.0296
H14 1.591 -1.849 7.144 0.0085 -0.0163 -0.0074
H15 -0.111 0.724 6.481 -0.0153 -0.0200 -0.0193
H16 4.064 -3.911 3.553 -0.0431 0.0104 -0.0251
H17 1.104 -4.485 2.201 -0.1194 -0.1023 -0.0012
H18 4.738 -0.921 0.043 0.0172 -0.0290 -0.0028
H19 4.199 -4.456 -0.979 0.0334 -0.0135 -0.0053
H20 -0.089 3.288 -6.527 -0.0117 -0.0340 0.0258
H21 -1.834 0.417 -5.346 0.0126 -0.0117 -0.0034
H22 -4.659 3.254 0.719 0.0179 -0.0099 -0.0241
H23 -1.889 2.109 0.720 0.1695 -0.0134 0.1243
H24 -4.040 0.345 -0.818 0.0149 0.0199 -0.0021